Calculated bond dissociation enthalpy by substituent (isolated molecules, 298.15 K, from a machine-learned potential, ±0.5 kcal/mol)

{"substituent": "methylsulfinyl", "molecule": "CS(=O)c1ccc(O)s1", "product": "CS(=O)c1[c]cc(O)s1 + [H]", "bond_dissociation_enthalpy_kcal_per_mol": 115.5}
{"substituent": "mercapto", "molecule": "Oc1ccc(S)s1", "product": "Oc1c[c]c(S)s1 + [H]", "bond_dissociation_enthalpy_kcal_per_mol": 115.8}
{"substituent": "ethyl", "molecule": "CCc1ccc(O)s1", "product": "CCc1[c]cc(O)s1 + [H]", "bond_dissociation_enthalpy_kcal_per_mol": 114.9}
{"substituent": "vinyl", "molecule": "C=Cc1ccc(O)s1", "product": "C=Cc1[c]cc(O)s1 + [H]", "bond_dissociation_enthalpy_kcal_per_mol": 115.3}
{"substituent": "cyclopropyl", "molecule": "Oc1ccc(C2CC2)s1", "product": "Oc1c[c]c(C2CC2)s1 + [H]", "bond_dissociation_enthalpy_kcal_per_mol": 115.0}
{"substituent": "amino", "molecule": "Nc1ccc(O)s1", "product": "Nc1[c]cc(O)s1 + [H]", "bond_dissociation_enthalpy_kcal_per_mol": 115.5}
{"substituent": "carbamoyl", "molecule": "NC(=O)c1ccc(O)s1", "product": "NC(=O)c1[c]cc(O)s1 + [H]", "bond_dissociation_enthalpy_kcal_per_mol": 114.2}
{"substituent": "H", "molecule": "2-hydroxythiophene, Oc1cccs1", "product": "Oc1c[c]cs1 + [H]", "bond_dissociation_enthalpy_kcal_per_mol": 115.1}
{"substituent": "methylthio", "molecule": "CSc1ccc(O)s1", "product": "CSc1[c]cc(O)s1 + [H]", "bond_dissociation_enthalpy_kcal_per_mol": 115.7}
{"substituent": "hydroxymethyl", "molecule": "OCc1ccc(O)s1", "product": "OCc1[c]cc(O)s1 + [H]", "bond_dissociation_enthalpy_kcal_per_mol": 115.1}
{"substituent": "benzyl", "molecule": "Oc1ccc(Cc2ccccc2)s1", "product": "Oc1c[c]c(Cc2ccccc2)s1 + [H]", "bond_dissociation_enthalpy_kcal_per_mol": 115.0}

{"substituent": "4-fluorophenyl", "molecule": "COC(=N)Cc1ccc(F)cc1", "product": "CO[C]=N + [CH2]c1ccc(F)cc1", "bond_dissociation_enthalpy_kcal_per_mol": 83.0}
{"substituent": "tert-butyl", "molecule": "COC(=N)CC(C)(C)C", "product": "CO[C]=N + [CH2]C(C)(C)C", "bond_dissociation_enthalpy_kcal_per_mol": 94.6}
{"substituent": "4-methoxyphenyl", "molecule": "COC(=N)Cc1ccc(OC)cc1", "product": "CO[C]=N + [CH2]c1ccc(OC)cc1", "bond_dissociation_enthalpy_kcal_per_mol": 82.9}
{"substituent": "carboxy", "molecule": "COC(=N)CC(=O)O", "product": "CO[C]=N + [CH2]C(=O)O", "bond_dissociation_enthalpy_kcal_per_mol": 89.5}
{"substituent": "propynyl", "molecule": "CC#CCC(=N)OC", "product": "[CH2]C#CC + CO[C]=N", "bond_dissociation_enthalpy_kcal_per_mol": 83.5}
{"substituent": "carboxymethyl", "molecule": "COC(=N)CCC(=O)O", "product": "CO[C]=N + [CH2]CC(=O)O", "bond_dissociation_enthalpy_kcal_per_mol": 94.3}
{"substituent": "cyclobutyl", "molecule": "COC(=N)CC1CCC1", "product": "CO[C]=N + [CH2]C1CCC1", "bond_dissociation_enthalpy_kcal_per_mol": 92.9}
{"substituent": "dihydroxyboryl", "molecule": "COC(=N)CB(O)O", "product": "CO[C]=N + [CH2]B(O)O", "bond_dissociation_enthalpy_kcal_per_mol": 93.6}
{"substituent": "cyano", "molecule": "COC(=N)CC#N", "product": "CO[C]=N + [CH2]C#N", "bond_dissociation_enthalpy_kcal_per_mol": 84.2}
{"substituent": "methoxy", "molecule": "COCC(=N)OC", "product": "[CH2]OC + CO[C]=N", "bond_dissociation_enthalpy_kcal_per_mol": 91.0}
{"substituent": "methyl", "molecule": "CCC(=N)OC", "product": "[CH2]C + CO[C]=N", "bond_dissociation_enthalpy_kcal_per_mol": 93.7}
{"substituent": "4-aminophenyl", "molecule": "COC(=N)Cc1ccc(N)cc1", "product": "CO[C]=N + [CH2]c1ccc(N)cc1", "bond_dissociation_enthalpy_kcal_per_mol": 82.5}
{"substituent": "4-chlorophenyl", "molecule": "COC(=N)Cc1ccc(Cl)cc1", "product": "CO[C]=N + [CH2]c1ccc(Cl)cc1", "bond_dissociation_enthalpy_kcal_per_mol": 82.6}
{"substituent": "phenyl", "molecule": "COC(=N)Cc1ccccc1", "product": "CO[C]=N + [CH2]c1ccccc1", "bond_dissociation_enthalpy_kcal_per_mol": 83.1}
{"substituent": "2-thienyl", "molecule": "COC(=N)Cc1cccs1", "product": "CO[C]=N + [CH2]c1cccs1", "bond_dissociation_enthalpy_kcal_per_mol": 80.1}
{"substituent": "2-hydroxyethyl", "molecule": "COC(=N)CCCO", "product": "CO[C]=N + [CH2]CCO", "bond_dissociation_enthalpy_kcal_per_mol": 95.2}
{"substituent": "isopropyl", "molecule": "COC(=N)CC(C)C", "product": "CO[C]=N + [CH2]C(C)C", "bond_dissociation_enthalpy_kcal_per_mol": 94.9}
{"substituent": "methoxymethyl", "molecule": "COCCC(=N)OC", "product": "[CH2]COC + CO[C]=N", "bond_dissociation_enthalpy_kcal_per_mol": 95.3}
{"substituent": "ethyl", "molecule": "CCCC(=N)OC", "product": "[CH2]CC + CO[C]=N", "bond_dissociation_enthalpy_kcal_per_mol": 94.4}
{"substituent": "vinyl", "molecule": "C=CCC(=N)OC", "product": "[CH2]C=C + CO[C]=N", "bond_dissociation_enthalpy_kcal_per_mol": 80.1}

{"substituent": "formyl", "molecule": "CC(CCCl)OC(=O)CC=O", "product": "CC([O])CCCl + O=[C]CC=O", "bond_dissociation_enthalpy_kcal_per_mol": 100.9}
{"substituent": "trifluoromethyl", "molecule": "CC(CCCl)OC(=O)CC(F)(F)F", "product": "CC([O])CCCl + O=[C]CC(F)(F)F", "bond_dissociation_enthalpy_kcal_per_mol": 101.0}
{"substituent": "methoxymethyl", "molecule": "COCCC(=O)OC(C)CCCl", "product": "COCC[C]=O + CC([O])CCCl", "bond_dissociation_enthalpy_kcal_per_mol": 102.0}
{"substituent": "dihydroxyboryl", "molecule": "CC(CCCl)OC(=O)CB(O)O", "product": "CC([O])CCCl + O=[C]CB(O)O", "bond_dissociation_enthalpy_kcal_per_mol": 101.5}
{"substituent": "H", "molecule": "CC(=O)OC(C)CCCl", "product": "C[C]=O + CC([O])CCCl", "bond_dissociation_enthalpy_kcal_per_mol": 100.4}
{"substituent": "nitro", "molecule": "CC(CCCl)OC(=O)C[N+](=O)[O-]", "product": "CC([O])CCCl + O=[C]C[N+](=O)[O-]", "bond_dissociation_enthalpy_kcal_per_mol": 100.9}